**Vibrations, calculated (isolated molecules, harmonic)**

COc1cc(C(N)=O)on1, C5H6N2O3

Harmonic vibrations (cm^-1): 67, 84, 145, 172, 197, 241, 259, 350, 369, 476, 537, 540, 631, 662, 704, 726, 774, 838, 955, 989, 1030, 1049, 1100, 1131, 1187, 1230, 1279, 1377, 1457, 1493, 1497, 1511, 1564, 1620, 1678, 1772, 3056, 3135, 3180, 3301, 3608, 3748
Zero-point energy: 3.206 eV
Entropy at 298.15 K (vibrations below 60 cm^-1 counted as 60): 399.9 J/(mol K)
Rotational constants (GHz): 4.494, 0.727, 0.628

CN(C)[C@H](Cc1nnsn1)C[C@]1(C#N)NCSC[C@@]1(C#N)NN, C12H19N9S2

Harmonic vibrations (cm^-1): 12, 26, 54, 60, 66, 90, 108, 111, 116, 123, 135, 154, 158, 184, 206, 214, 236, 239, 261, 271, 295, 316, 330, 339, 359, 372, 381, 393, 408, 424, 452, 492, 500, 533, 551, 571, 590, 608, 619, 653, 665, 703, 719, 752, 767, 780, 811, 816, 848, 853, 880, 888, 918, 949, 986, 998, 1021, 1032, 1048, 1055, 1074, 1077, 1106, 1120, 1134, 1146, 1151, 1161, 1174, 1197, 1222, 1236, 1244, 1256, 1280, 1292, 1302, 1317, 1319, 1329, 1333, 1348, 1383, 1399, 1422, 1453, 1468, 1472, 1476, 1478, 1487, 1494, 1498, 1504, 1509, 1521, 1534, 1636, 1687, 2264, 2291, 2993, 3000, 3050, 3057, 3059, 3066, 3069, 3078, 3088, 3102, 3120, 3124, 3126, 3127, 3138, 3262, 3428, 3504, 3581
Zero-point energy: 9.067 eV
Entropy at 298.15 K (vibrations below 60 cm^-1 counted as 60): 668.3 J/(mol K)
Rotational constants (GHz): 0.513, 0.121, 0.114

CN(C)[C@H](Cc1nnsn1)C[C@@]1(C#N)NCSC[C@@]1(C#N)NN, C12H19N9S2

Harmonic vibrations (cm^-1): 23, 34, 50, 66, 70, 88, 99, 103, 118, 126, 140, 150, 165, 183, 202, 223, 229, 238, 258, 280, 294, 304, 327, 333, 350, 362, 390, 410, 424, 435, 451, 475, 496, 510, 539, 554, 555, 606, 612, 652, 689, 697, 712, 729, 758, 784, 800, 811, 832, 837, 866, 894, 898, 923, 964, 990, 1007, 1025, 1049, 1056, 1070, 1078, 1099, 1124, 1125, 1147, 1163, 1168, 1177, 1189, 1213, 1223, 1245, 1259, 1280, 1296, 1302, 1317, 1323, 1336, 1337, 1348, 1382, 1419, 1425, 1447, 1462, 1470, 1475, 1476, 1486, 1491, 1504, 1506, 1507, 1514, 1516, 1525, 1676, 2289, 2290, 2945, 2951, 3060, 3068, 3068, 3070, 3083, 3086, 3103, 3117, 3128, 3129, 3132, 3141, 3141, 3460, 3481, 3540, 3577
Zero-point energy: 9.063 eV
Entropy at 298.15 K (vibrations below 60 cm^-1 counted as 60): 667.8 J/(mol K)
Rotational constants (GHz): 0.290, 0.216, 0.161